## Computed geometry and vibrations (isolated molecules, Å, at the energy minimum)

### NC(=O)[C@@](F)(N[C@@]1(Cl)CC[C@@]2([N+](=O)[O-])CCC[C@@H]2C1)c1nnns1, C12H16ClFN6O3S

40
NC(=O)[C@@](F)(N[C@@]1(Cl)CC[C@@]2([N+](=O)[O-])CCC[C@@H]2C1)c1nnns1
H -1.641 -0.498 -0.228
N 0.423 -2.286 -2.243
C 0.124 -1.453 0.590
N 0.439 -1.215 5.051
N -0.230 -0.864 3.923
H 0.919 1.646 -3.331
H 0.087 -0.810 -4.710
C -0.356 -1.035 -1.824
H -0.819 0.687 -4.636
H 2.347 -0.659 -0.983
N 0.343 0.949 1.120
H 2.179 1.057 -0.643
H 1.814 0.140 -3.501
N 1.234 -0.330 5.519
F -1.689 0.402 2.050
C -1.259 -0.707 -3.011
H -2.686 2.137 2.823
C 1.027 -0.219 0.650
H -0.180 0.966 -1.394
H 0.765 -2.305 0.356
O 0.258 3.255 2.586
S 1.230 1.056 4.582
H -2.006 0.006 -2.662
C 1.632 0.114 -0.717
H -1.564 -2.239 -0.501
C -0.975 -1.325 -0.471
C -0.460 0.996 2.291
O 1.580 -2.174 -2.621
Cl 2.454 -0.652 1.737
N -1.953 2.817 2.896
C 0.859 0.566 -3.205
C -0.302 -0.054 -4.030
C -0.689 2.492 2.596
H -0.308 -1.648 1.569
C 0.524 0.209 -1.753
O -0.189 -3.341 -2.204
H -2.163 3.772 3.120
H -1.778 -1.583 -3.394
C 0.101 0.340 3.539
H 0.907 1.788 1.061

Vibrational wavenumbers, cm⁻¹: 32, 43, 44, 51, 68, 78, 78, 112, 123, 132, 140, 181, 201, 228, 242, 278, 282, 291, 294, 327, 344, 355, 359, 370, 390, 426, 443, 473, 494, 525, 530, 570, 582, 590, 601, 607, 627, 640, 647, 674, 701, 734, 747, 754, 788, 797, 815, 857, 869, 873, 912, 918, 919, 970, 979, 992, 1018, 1033, 1048, 1057, 1080, 1090, 1105, 1118, 1123, 1171, 1174, 1182, 1202, 1217, 1236, 1246, 1260, 1271, 1280, 1288, 1314, 1323, 1330, 1341, 1348, 1370, 1383, 1391, 1400, 1410, 1413, 1461, 1486, 1492, 1496, 1499, 1510, 1521, 1537, 1595, 1621, 1779, 3023, 3050, 3060, 3064, 3070, 3076, 3081, 3113, 3126, 3127, 3134, 3136, 3138, 3533, 3605, 3744
Zero-point energy: 798 kJ/mol
Entropy at 298.15 K (vibrations below 60 cm^-1 counted as 60): 644.2 J/(mol K)
Rotational constants (GHz): 0.412, 0.141, 0.128

### NC(=O)[C@@](N)(CO)CNc1cc(C(=O)O)ncn1, C9H13N5O4

31
NC(=O)[C@@](N)(CO)CNc1cc(C(=O)O)ncn1
N -1.258 -0.434 -1.050
C -0.629 1.690 -1.953
O -0.368 -1.062 3.909
H 0.151 -1.638 -0.544
C -1.301 2.258 -4.287
O 0.978 -1.953 -0.153
O -1.965 1.767 -5.333
H -0.146 2.653 -1.875
H -1.197 -0.249 1.468
C -1.850 -0.666 -2.226
H -2.331 -1.629 -2.330
C -1.267 1.326 -3.105
O -0.778 3.337 -4.280
H 2.761 -0.938 3.601
C 0.895 -0.647 1.916
H -2.281 0.885 -5.069
N 2.224 -0.140 1.613
C -0.265 0.306 1.526
N -0.071 1.037 0.285
H 1.541 -2.674 1.643
N 1.893 -1.027 4.099
H 0.344 1.949 0.350
H -0.380 1.046 2.317
C -0.658 0.755 -0.895
H 2.304 0.848 1.818
H 1.859 -1.295 5.065
N -1.900 0.145 -3.268
C 0.769 -2.021 1.239
C 0.737 -0.923 3.413
H 2.398 -0.267 0.623
H -0.209 -2.440 1.482

Vibrational wavenumbers, cm⁻¹: 30, 32, 53, 67, 91, 141, 142, 163, 172, 189, 212, 255, 273, 291, 308, 354, 361, 386, 408, 430, 456, 477, 512, 530, 558, 582, 629, 631, 673, 681, 691, 744, 767, 771, 792, 807, 810, 862, 895, 909, 938, 955, 1000, 1004, 1040, 1083, 1103, 1110, 1126, 1150, 1196, 1231, 1248, 1267, 1314, 1322, 1343, 1362, 1378, 1394, 1409, 1422, 1447, 1459, 1473, 1501, 1505, 1565, 1589, 1621, 1650, 1669, 1755, 1839, 3044, 3069, 3106, 3143, 3194, 3211, 3490, 3577, 3585, 3607, 3649, 3662, 3733
Zero-point energy: 644 kJ/mol
Entropy at 298.15 K (vibrations below 60 cm^-1 counted as 60): 550.9 J/(mol K)
Rotational constants (GHz): 1.205, 0.177, 0.170

### NC(=O)C(N)(N)NS(=O)(=O)[C@@H]1CSC[C@@H]2CCCC[C@@H]2C1, C12H24N4O3S2

45
NC(=O)C(N)(N)NS(=O)(=O)[C@@H]1CSC[C@@H]2CCCC[C@@H]2C1
C 1.614 -2.979 -2.218
N 1.404 3.932 2.257
H 1.021 -0.429 -3.000
H 1.244 3.989 3.255
C -0.034 -0.642 0.299
N 0.255 2.906 -0.764
H -3.295 -0.032 1.434
H -0.650 3.305 -0.583
H -0.151 -4.198 -1.913
H -2.554 -3.266 -1.557
N -0.851 3.584 1.570
H -1.391 1.044 0.339
C 0.288 -3.275 -1.528
S -0.815 0.682 2.555
C 2.192 -1.667 -1.707
H 0.888 -0.100 0.525
H -1.778 -3.017 -0.007
C 0.470 3.010 1.669
S -3.186 -1.211 -0.594
H 0.473 -3.443 -0.461
H -0.950 -2.030 -2.748
H 2.419 -1.759 -0.640
O -0.292 -0.422 3.294
H 1.316 1.255 2.376
H 2.313 -3.801 -2.053
N 0.431 1.745 2.440
H 1.455 -2.906 -3.298
C -0.721 -2.135 -1.682
H 1.621 0.409 -1.570
O -1.948 1.412 3.041
C -0.146 -0.785 -1.232
H 2.353 3.619 2.091
C -1.215 0.122 0.899
H 0.052 -1.608 0.799
H 3.134 -1.438 -2.207
H -0.839 -0.014 -1.576
C 1.064 2.675 0.278
O 2.190 2.206 0.205
H 0.582 2.723 -1.695
C -2.010 -2.534 -0.960
H -0.764 4.584 1.680
C 1.198 -0.533 -1.925
C -2.523 -0.661 0.994
H -1.473 3.220 2.282
H -2.393 -1.534 1.636

Vibrational wavenumbers, cm⁻¹: 35, 41, 58, 75, 85, 101, 124, 146, 163, 195, 214, 214, 242, 250, 259, 277, 292, 303, 314, 333, 339, 362, 381, 382, 391, 408, 436, 438, 454, 483, 495, 540, 543, 560, 584, 593, 624, 645, 704, 728, 767, 774, 785, 796, 816, 829, 834, 851, 859, 880, 899, 902, 923, 936, 956, 981, 993, 1001, 1016, 1066, 1072, 1082, 1100, 1105, 1116, 1122, 1125, 1164, 1181, 1187, 1216, 1224, 1230, 1237, 1273, 1284, 1288, 1291, 1295, 1304, 1325, 1333, 1344, 1357, 1366, 1373, 1378, 1381, 1387, 1391, 1405, 1410, 1422, 1461, 1468, 1472, 1487, 1493, 1496, 1504, 1509, 1587, 1645, 1663, 1759, 3005, 3009, 3014, 3019, 3025, 3034, 3037, 3044, 3051, 3061, 3066, 3074, 3078, 3082, 3089, 3096, 3124, 3496, 3499, 3546, 3573, 3590, 3599, 3721
Zero-point energy: 1010 kJ/mol
Entropy at 298.15 K (vibrations below 60 cm^-1 counted as 60): 617.0 J/(mol K)
Rotational constants (GHz): 0.379, 0.211, 0.167